**Calculated geometry (gas phase, Å, at the energy minimum)**

**O=C(c1cncc2ocnc12)N1CN[C@@H]2NCCC[C@@H]21, C13H15N5O2**

35
O=C(c1cncc2ocnc12)N1CN[C@@H]2NCCC[C@@H]21
C 0.798 2.153 -1.524
C -0.682 -2.403 -0.413
H 2.377 0.493 1.526
C -0.164 1.361 -0.648
H -0.840 1.320 3.058
H 0.522 0.253 3.420
C 1.720 2.974 -0.642
C -1.128 -3.123 -1.513
C 0.071 0.885 2.655
C -1.291 -0.768 1.481
C 1.707 1.228 1.077
N 0.656 -2.732 -0.178
H 0.243 2.804 -2.199
H -2.769 -3.581 -2.851
N 1.011 1.890 2.198
H 0.490 2.679 1.830
H -0.788 2.057 -0.080
H 3.177 2.567 0.753
C -2.868 -1.543 -0.284
H 1.855 -4.089 -1.277
H 1.021 -0.396 -0.174
C 0.597 0.467 0.332
H 2.433 3.535 -1.245
N 2.481 2.072 0.215
N -0.227 0.058 1.465
H 1.122 3.709 -0.082
C 0.919 -3.585 -1.105
N -3.281 -2.228 -1.362
O -2.024 -0.871 2.457
C -1.577 -1.562 0.243
O -0.086 -3.891 -1.965
H 1.402 1.476 -2.132
C -2.420 -3.028 -1.991
H -0.842 0.750 -1.246
H -3.616 -0.932 0.202

Rotational constants (GHz): 0.586, 0.254, 0.226

**O=C(O)/C(=N/O)c1cc(OC(=O)c2cc[nH]c2)sn1, C10H7N3O5S**

26
O=C(O)/C(=N/O)c1cc(OC(=O)c2cc[nH]c2)sn1
H -2.919 3.245 -4.060
H -0.943 -2.115 3.889
N 1.022 -2.707 4.485
H -1.315 0.898 -0.335
C 0.791 -1.635 2.574
C -0.453 0.742 -0.952
C -1.286 2.025 -3.031
O -0.079 2.138 -4.980
S 1.798 0.040 -1.907
O -1.039 -0.737 1.355
N 0.838 0.931 -2.891
H 0.539 1.624 -4.406
C -2.582 2.465 -2.400
H 2.979 -1.671 2.093
C -0.306 1.232 -2.278
C 2.175 -1.925 2.759
O -3.378 3.167 -3.206
C 0.108 -2.135 3.664
O -2.885 2.213 -1.265
C 0.675 0.046 -0.611
C 0.131 -0.957 1.473
H 3.141 -2.985 4.461
C 2.284 -2.588 3.950
H 0.806 -3.156 5.355
O 1.071 -0.584 0.520
N -1.175 2.429 -4.256

Rotational constants (GHz): 0.844, 0.153, 0.130

**CS(=O)(=O)[C@@]1(/C=N/c2ccccc2)CCCSC1, C13H17NO2S2**

35
CS(=O)(=O)[C@@]1(/C=N/c2ccccc2)CCCSC1
H -0.963 -5.126 0.093
C -0.123 -0.306 -0.335
H -1.192 -2.675 0.365
H -1.368 3.536 -2.538
C 1.167 -5.060 -0.166
C 2.294 -4.244 -0.208
C -0.888 0.967 2.641
C 2.170 -2.870 -0.047
C -0.087 -4.496 0.039
H -0.228 0.106 2.564
H 1.268 -6.130 -0.280
H -1.684 0.776 3.357
H 1.661 1.659 -0.471
H 3.037 -2.225 -0.061
S 0.778 3.653 0.502
H -0.228 1.430 -2.240
O -2.366 2.481 1.127
N 0.816 -0.900 0.282
C -0.222 -3.119 0.181
H 1.293 1.452 1.221
H 1.011 3.753 -1.871
C -0.376 1.173 -0.144
C 0.908 -2.303 0.122
H -0.808 -0.829 -1.007
C 0.209 4.010 -1.175
C 0.911 1.872 0.294
O -2.507 0.032 0.838
C -1.075 3.272 -1.519
H -0.350 1.874 2.900
H -1.866 3.595 -0.849
C -0.926 1.752 -1.460
H 3.272 -4.679 -0.356
H -1.884 1.276 -1.682
H 0.060 5.087 -1.219
S -1.716 1.206 1.101

Rotational constants (GHz): 0.708, 0.199, 0.180

**C#CC/C=C/N(C)C[SiH3], C7H13NSi**

22
C#CC/C=C/N(C)C[SiH3]
Si -1.164 0.926 -2.516
H 2.406 -1.383 -0.883
N 0.399 -0.682 -0.892
H 1.087 1.256 -1.419
H 1.171 -2.537 -0.345
H -1.012 2.151 -3.331
C -0.582 1.118 2.338
H -1.668 -0.162 -3.376
C 1.382 -1.739 -1.053
H 1.100 0.059 -2.698
H -0.267 -1.859 4.559
H -2.137 1.183 -1.440
H -0.235 1.732 0.258
H -1.613 1.480 2.387
C 0.121 -0.345 0.424
C -0.197 0.865 0.903
H 0.145 -1.190 1.102
C -0.460 -0.047 3.212
C 0.522 0.415 -1.843
H 0.036 1.921 2.746
H 1.317 -2.147 -2.059
C -0.353 -1.013 3.924

Rotational constants (GHz): 2.208, 0.682, 0.558

**O=C(Nc1cocn1)Nc1cnnc2ccccc12, C12H9N5O2**

28
O=C(Nc1cocn1)Nc1cnnc2ccccc12
N -2.751 -1.030 -2.495
H -0.769 -4.312 -2.626
H 1.170 -0.899 0.413
C 2.289 1.738 2.510
C -0.329 -3.584 -1.960
C 0.585 2.729 1.737
C -1.247 2.111 0.106
O -2.258 2.521 -0.421
C 0.736 -1.631 -0.254
N -0.687 0.879 -0.087
N 1.304 1.545 1.692
H -1.022 3.825 1.094
N -2.115 -2.160 -2.574
H 1.314 -4.791 -1.346
H 1.011 4.579 2.942
C 1.196 3.581 2.598
O 2.301 2.934 3.097
N -0.562 2.937 0.994
C 0.814 -3.837 -1.253
H 3.077 1.051 2.758
C -0.982 -2.333 -1.835
H 2.252 -3.060 0.162
C -0.450 -1.345 -0.978
H -2.907 0.864 -1.702
C -1.171 -0.126 -0.917
H 0.160 0.693 0.434
C -2.308 -0.029 -1.695
C 1.349 -2.850 -0.393

Rotational constants (GHz): 0.695, 0.239, 0.178